**Tautomeric equilibria, computed (gas phase, 298.15 K, ±0.4 kcal/mol)**

tautomer A	tautomer B	ΔH (A to B) (kcal/mol)	ΔG (A to B) (kcal/mol)
C=Cc1cc(=N)[nH]o1	C=Cc1cc(N)no1	-19.1	-19.2
CC(C)C=CCC(=N)O	CC(C)C=CCC(N)=O	-11.1	-11.6
CC(C)C=CC=C(N)O	CC(C)C=CCC(N)=O	-19.1	-19.1